Conformers, computed (isolated molecules, atoms numbered as in the SMILES, hydrogens last, machine-learned potential, ±0.4 kJ/mol)

C=CC[C@H]1N[C@H]1B(O)O:

conformer	shape	energy above the lowest (kJ/mol)
1	C1-C2-C3-C4 -119°; C2-C3-C4-N5 -155°; N5-C6-B7-O8 -1°; C6-B7-O8-H18 -3°; C6-B7-O9-H19 179°; hydrogen bond O8-H···N5 2.21 Å	0.00
2	C1-C2-C3-C4 -115°; C2-C3-C4-N5 -154°; N5-C6-B7-O8 0°; C6-B7-O8-H18 -4°; C6-B7-O9-H19 0°; hydrogen bond O8-H···N5 2.21 Å	9.91
3	C1-C2-C3-C4 -117°; C2-C3-C4-N5 -149°; N5-C6-B7-O8 20°; C6-B7-O8-H18 179°; C6-B7-O9-H19 1°	22.53

C=CC[C@H]1N[C@@H]1Br:

conformer	shape	energy above the lowest (kJ/mol)
1	C1-C2-C3-C4 119°; C2-C3-C4-N5 80°	0.00
2	C1-C2-C3-C4 5°; C2-C3-C4-N5 -155°	0.07
3	C1-C2-C3-C4 -117°; C2-C3-C4-N5 -156°	1.21
4	C1-C2-C3-C4 -119°; C2-C3-C4-N5 -38°	1.26
5	C1-C2-C3-C4 118°; C2-C3-C4-N5 -156°	2.13

C=CC[C@H]1N[C@H]1C:

conformer	shape	energy above the lowest (kJ/mol)
1	C1-C2-C3-C4 120°; C2-C3-C4-N5 80°	0.00
2	C1-C2-C3-C4 -117°; C2-C3-C4-N5 -153°	0.36
3	C1-C2-C3-C4 6°; C2-C3-C4-N5 -155°	0.63
4	C1-C2-C3-C4 120°; C2-C3-C4-N5 -157°	1.77
5	C1-C2-C3-C4 -116°; C2-C3-C4-N5 88°	3.06

C=CC[C@H]1N[C@@H]1C:

conformer	shape	energy above the lowest (kJ/mol)
1	C1-C2-C3-C4 121°; C2-C3-C4-N5 79°	0.00
2	C1-C2-C3-C4 -5°; C2-C3-C4-N5 75°	0.88
3	C1-C2-C3-C4 102°; C2-C3-C4-N5 -47°	1.19
4	C1-C2-C3-C4 -118°; C2-C3-C4-N5 -155°	1.22
5	C1-C2-C3-C4 7°; C2-C3-C4-N5 -160°	2.23

C=CC[C@H]1N[C@H]1C(=O)O:

conformer	shape	energy above the lowest (kJ/mol)
1	C1-C2-C3-C4 120°; C2-C3-C4-N5 -153°; N5-C6-C7-O8 14°; C6-C7-O9-H18 -179°	0.00
2	C1-C2-C3-C4 -115°; C2-C3-C4-N5 -156°; N5-C6-C7-O8 14°; C6-C7-O9-H18 180°	0.39
3	C1-C2-C3-C4 -119°; C2-C3-C4-N5 74°; N5-C6-C7-O8 13°; C6-C7-O9-H18 -180°	2.19
4	C1-C2-C3-C4 119°; C2-C3-C4-N5 78°; N5-C6-C7-O8 13°; C6-C7-O9-H18 180°	2.19
5	C1-C2-C3-C4 11°; C2-C3-C4-N5 -158°; N5-C6-C7-O8 -179°; C6-C7-O9-H18 -4°; hydrogen bond O9-H···N5 2.00 Å	5.22

C=CC[C@H]1N[C@H]1C(F)(F)F:

conformer	shape	energy above the lowest (kJ/mol)
1	C1-C2-C3-C4 -114°; C2-C3-C4-N5 -152°; N5-C6-C7-F8 33°	0.00
2	C1-C2-C3-C4 118°; C2-C3-C4-N5 82°; N5-C6-C7-F8 152°	0.44
3	C1-C2-C3-C4 6°; C2-C3-C4-N5 -156°; N5-C6-C7-F8 39°	2.10
4	C1-C2-C3-C4 119°; C2-C3-C4-N5 -154°; N5-C6-C7-F8 160°	2.41
5	C1-C2-C3-C4 -113°; C2-C3-C4-N5 -160°; N5-C6-C7-F8 146°	4.02